Conformers, computed (isolated molecules, atoms numbered as in the SMILES, hydrogens last, ±0.4 kJ/mol):

C[C@H](OC(=O)c1nnns1)[C@H]1CC[C@H]2CC[C@@H]3CCCC[C@@H]3[C@@H]2S1

| conformer | shape | energy above the lowest (kJ/mol) |
| --- | --- | --- |
| 1 | C1-C2-O3-C4 92°; C2-O3-C4-O5 1°; O3-C4-C6-N7 -178°; C1-C2-C11-C12 170°; C2 on C11 axial; C15 on C14 equatorial; C22 on C23 equatorial; C13 on C14 equatorial; C18 on C17 equatorial; C21 on C22 axial; S24 on C23 equatorial; C16 on C17 axial; C23 on C22 equatorial | 0.00 |
| 2 | C1-C2-O3-C4 110°; C2-O3-C4-O5 -1°; O3-C4-C6-N7 -179°; C1-C2-C11-C12 165°; C2 on C11 axial; C15 on C14 equatorial; C22 on C23 equatorial; C13 on C14 equatorial; C18 on C17 equatorial; C21 on C22 axial; S24 on C23 equatorial; C16 on C17 axial; C23 on C22 equatorial | 0.19 |
| 3 | C1-C2-O3-C4 -67°; C2-O3-C4-O5 -1°; O3-C4-C6-N7 0°; C1-C2-C11-C12 163°; C2 on C11 axial; C15 on C14 equatorial; C22 on C23 equatorial; C13 on C14 equatorial; C18 on C17 equatorial; C21 on C22 axial; S24 on C23 equatorial; C16 on C17 axial; C23 on C22 equatorial | 4.48 |
| 4 | C1-C2-O3-C4 84°; C2-O3-C4-O5 -1°; O3-C4-C6-N7 -175°; C1-C2-C11-C12 53°; C2 on C11 axial; C15 on C14 equatorial; C22 on C23 equatorial; C13 on C14 equatorial; C18 on C17 equatorial; C21 on C22 axial; S24 on C23 equatorial; C16 on C17 axial; C23 on C22 equatorial | 4.78 |
| 5 | C1-C2-O3-C4 154°; C2-O3-C4-O5 1°; O3-C4-C6-N7 1°; C1-C2-C11-C12 -81°; C2 on C11 axial; C15 on C14 equatorial; C22 on C23 equatorial; C13 on C14 equatorial; C18 on C17 equatorial; C21 on C22 axial; S24 on C23 equatorial; C16 on C17 axial; C23 on C22 equatorial | 12.10 |

C[C@H](OC(=O)c1nnns1)[C@H]1CC[C@@H]2CC[C@@H]3CCCC[C@H]3[C@@H]2S1

| conformer | shape | energy above the lowest (kJ/mol) |
| --- | --- | --- |
| 1 | C1-C2-O3-C4 91°; C2-O3-C4-O5 -2°; O3-C4-C6-N7 5°; C1-C2-C11-C12 60° | 0.00 |
| 2 | C1-C2-O3-C4 116°; C2-O3-C4-O5 -2°; O3-C4-C6-N7 -180°; C1-C2-C11-C12 173° | 0.03 |
| 3 | C1-C2-O3-C4 83°; C2-O3-C4-O5 0°; O3-C4-C6-N7 -5°; C1-C2-C11-C12 170° | 2.19 |
| 4 | C1-C2-O3-C4 125°; C2-O3-C4-O5 -3°; O3-C4-C6-N7 -9°; C1-C2-C11-C12 168° | 3.12 |
| 5 | C1-C2-O3-C4 153°; C2-O3-C4-O5 -2°; O3-C4-C6-N7 178°; C1-C2-C11-C12 -72° | 11.77 |